# Computed effects of one substituent (gas phase, 298.15 K, machine-learned potential, ±0.02 eV)

## Bond dissociation enthalpy

substituent: molecule | product | bond dissociation enthalpy (eV)
- carboxy: NCC(CCO)CC(=O)O | [NH]CC(CCO)CC(=O)O + [H] | 4.311
- mercapto: NCC(CS)CCO | [NH]CC(CS)CCO + [H] | 4.401
- H: CC(CN)CCO | CC(C[NH])CCO + [H] | 4.338
- methoxycarbonyl: COC(=O)CC(CN)CCO | COC(=O)CC(C[NH])CCO + [H] | 4.333
- propargyl: C#CCCC(CN)CCO | C#CCCC(C[NH])CCO + [H] | 4.356
- acetamido: CC(=O)NCC(CN)CCO | CC(=O)NCC(C[NH])CCO + [H] | 4.321
- isopropenyl: C=C(C)CC(CN)CCO | C=C(C)CC(C[NH])CCO + [H] | 4.272

substituent: molecule | product | bond dissociation enthalpy (eV)
- fluoro: C#CC1CCN(F)C(=O)C1 | C#CC1C[CH]N(F)C(=O)C1 + [H] | 4.107
- methylthio: C#CC1CCN(SC)C(=O)C1 | C#CC1C[CH]N(SC)C(=O)C1 + [H] | 4.015
- carboxy: C#CC1CCN(C(=O)O)C(=O)C1 | C#CC1C[CH]N(C(=O)O)C(=O)C1 + [H] | 4.095
- amino: C#CC1CCN(N)C(=O)C1 | C#CC1C[CH]N(N)C(=O)C1 + [H] | 3.989
- phenyl: C#CC1CCN(c2ccccc2)C(=O)C1 | C#CC1C[CH]N(c2ccccc2)C(=O)C1 + [H] | 3.937
- tert-butyl: C#CC1CCN(C(C)(C)C)C(=O)C1 | C#CC1C[CH]N(C(C)(C)C)C(=O)C1 + [H] | 3.916
- acetyl: C#CC1CCN(C(C)=O)C(=O)C1 | C#CC1C[CH]N(C(C)=O)C(=O)C1 + [H] | 4.078
- hydroxymethyl: C#CC1CCN(CO)C(=O)C1 | C#CC1C[CH]N(CO)C(=O)C1 + [H] | 3.964
- chloro: C#CC1CCN(Cl)C(=O)C1 | C#CC1C[CH]N(Cl)C(=O)C1 + [H] | 4.038
- cyclopropyl: C#CC1CCN(C2CC2)C(=O)C1 | C#CC1C[CH]N(C2CC2)C(=O)C1 + [H] | 3.958
- methoxycarbonyl: C#CC1CCN(C(=O)OC)C(=O)C1 | C#CC1C[CH]N(C(=O)OC)C(=O)C1 + [H] | 4.095
- mercapto: C#CC1CCN(S)C(=O)C1 | C#CC1C[CH]N(S)C(=O)C1 + [H] | 3.985
- nitro: C#CC1CCN([N+](=O)[O-])C(=O)C1 | C#CC1C[CH]N([N+](=O)[O-])C(=O)C1 + [H] | 4.140
- hydroxy: C#CC1CCN(O)C(=O)C1 | C#CC1C[CH]N(O)C(=O)C1 + [H] | 3.970
- ethynyl: C#CC1CCN(C#C)C(=O)C1 | C#CC1C[CH]N(C#C)C(=O)C1 + [H] | 4.048
- trifluoromethyl: C#CC1CCN(C(F)(F)F)C(=O)C1 | C#CC1C[CH]N(C(F)(F)F)C(=O)C1 + [H] | 4.074
- ethyl: C#CC1CCN(CC)C(=O)C1 | C#CC1C[CH]N(CC)C(=O)C1 + [H] | 3.922
- carbamoyl: C#CC1CCN(C(N)=O)C(=O)C1 | C#CC1C[CH]N(C(N)=O)C(=O)C1 + [H] | 4.075
- methylsulfonyl: C#CC1CCN(S(C)(=O)=O)C(=O)C1 | C#CC1C[CH]N(S(C)(=O)=O)C(=O)C1 + [H] | 4.092
- H: C#CC1CCNC(=O)C1 | C#CC1C[CH]NC(=O)C1 + [H] | 3.942
- aminomethyl: C#CC1CCN(CN)C(=O)C1 | C#CC1C[CH]N(CN)C(=O)C1 + [H] | 3.923
- cyano: C#CC1CCN(C#N)C(=O)C1 | C#CC1C[CH]N(C#N)C(=O)C1 + [H] | 4.108
- formyl: C#CC1CCN(C=O)C(=O)C1 | C#CC1C[CH]N(C=O)C(=O)C1 + [H] | 4.060
- acetoxy: C#CC1CCN(OC(C)=O)C(=O)C1 | C#CC1C[CH]N(OC(C)=O)C(=O)C1 + [H] | 4.071
- methoxy: C#CC1CCN(OC)C(=O)C1 | C#CC1C[CH]N(OC)C(=O)C1 + [H] | 4.007
- acetamido: C#CC1CCN(NC(C)=O)C(=O)C1 | C#CC1C[CH]N(NC(C)=O)C(=O)C1 + [H] | 4.046
- isopropyl: C#CC1CCN(C(C)C)C(=O)C1 | C#CC1C[CH]N(C(C)C)C(=O)C1 + [H] | 3.923
- benzyl: C#CC1CCN(Cc2ccccc2)C(=O)C1 | C#CC1C[CH]N(Cc2ccccc2)C(=O)C1 + [H] | 3.967
- bromo: C#CC1CCN(Br)C(=O)C1 | C#CC1C[CH]N(Br)C(=O)C1 + [H] | 4.027
- dimethylamino: C#CC1CCN(N(C)C)C(=O)C1 | C#CC1C[CH]N(N(C)C)C(=O)C1 + [H] | 3.959
- vinyl: C#CC1CCN(C=C)C(=O)C1 | C#CC1C[CH]N(C=C)C(=O)C1 + [H] | 4.028
- methyl: C#CC1CCN(C)C(=O)C1 | C#CC1C[CH]N(C)C(=O)C1 + [H] | 3.938

## Proton affinity

substituent: molecule | product | proton affinity (eV)
- methylsulfonyl: CS(=O)(=O)NC(=S)NC(=O)O | CS(=O)(=O)NC(=[SH+])NC(=O)O | 8.901
- methyl: CNC(=S)NC(=O)O | CNC(=[SH+])NC(=O)O | 9.180
- trimethylsilyl: C[Si](C)(C)NC(=S)NC(=O)O | C[Si](C)(C)NC(=[SH+])NC(=O)O | 9.340
- methylthio: CSNC(=S)NC(=O)O | CSNC(=[SH+])NC(=O)O | 9.258
- ethyl: CCNC(=S)NC(=O)O | CCNC(=[SH+])NC(=O)O | 9.260
- H: NC(=S)NC(=O)O | NC(=[SH+])NC(=O)O | 9.017